Relaxed molecules: calculated positions (Å); atoms in no particular order

atom x y z
C1 -0.007 -0.629 0.458
C2 -0.097 0.801 -1.556
C3 0.000 -3.056 0.491
H4 -0.429 -1.834 3.626
H5 1.046 4.101 -3.282
H6 -0.685 4.363 -3.044
C7 0.272 4.270 -2.536
C8 0.099 -1.861 -0.202
N9 -0.296 -4.279 2.602
C10 -0.188 -0.637 1.847
O11 -0.481 -4.217 3.809
C12 -0.194 -3.019 1.864
C13 0.071 0.659 -0.233
H14 1.196 3.023 -1.032
H15 -0.540 3.288 -0.792
H16 0.485 5.204 -2.019
H17 0.281 -1.893 -1.266
H18 -0.313 -0.037 -2.203
C19 0.237 3.135 -1.546
H20 0.239 1.525 0.392
O21 -0.189 -5.319 1.967
C22 -0.284 -1.823 2.558
O23 -0.045 1.940 -2.269
H24 -0.263 0.304 2.373
H25 0.083 -4.007 -0.009

Bonds of each atom but hydrogen, with their lengths:
C1: C8 1.402, C10 1.401, C13 1.464
C2: C13 1.341, H18 1.081, O23 1.345
C3: C8 1.385, C12 1.387, H25 1.078
C7: H5 1.088, H6 1.087, H16 1.089, C19 1.507
C8: C1 1.402, C3 1.385, H17 1.080
N9: O11 1.223, C12 1.464, O21 1.223
C10: C1 1.401, C22 1.386, H24 1.081
O11: N9 1.223
C12: C3 1.387, N9 1.464, C22 1.386
C13: C1 1.464, C2 1.341, H20 1.081
C19: C7 1.507, H14 1.094, H15 1.093, O23 1.425
O21: N9 1.223
C22: H4 1.078, C10 1.386, C12 1.386
O23: C2 1.345, C19 1.425

Double bonds: C2=C13, N9=O11
Aromatic bonds: C1:C8, C1:C10, C3:C8, C3:C12, C10:C22, C12:C22

SMILES: CCO/C=C/c1ccc([N+](=O)[O-])cc1

Atoms in the order of the SMILES: C7, C19, O23, C2, C13, C1, C10, C22, C12, N9, O11, O21, C3, C8

atom x y z
C1 0.473 2.092 -0.233
C2 -1.679 -1.547 0.696
H3 1.924 -2.178 -0.264
H4 -2.267 -1.064 1.476
H5 -0.542 1.882 -2.189
H6 0.520 -1.633 -1.206
H7 -1.803 -1.002 -0.238
P8 0.079 -1.627 1.212
H9 -2.054 -2.563 0.574
O10 0.154 3.758 -1.912
H11 0.011 2.676 0.571
H12 1.558 2.235 -0.169
O13 0.123 0.733 -0.149
C14 0.510 0.160 1.089
H15 1.593 0.258 1.231
C16 0.838 -2.222 -0.348
H17 0.021 0.687 1.917
C18 -0.014 2.619 -1.559
H19 0.557 -3.264 -0.500

Bonds of each atom but hydrogen, with their lengths:
C1: H11 1.096, H12 1.096, O13 1.406, C18 1.508
C2: H4 1.090, H7 1.088, P8 1.834, H9 1.090
P8: C2 1.834, C14 1.842, C16 1.834
O10: C18 1.204
O13: C1 1.406, C14 1.418
C14: P8 1.842, O13 1.418, H15 1.097, H17 1.097
C16: H3 1.090, H6 1.088, P8 1.834, H19 1.090
C18: C1 1.508, H5 1.104, O10 1.204

Double bond: O10=C18

SMILES: CP(C)COCC=O

Atoms in the order of the SMILES: C16, P8, C2, C14, O13, C1, C18, O10